**Bond lengths and angles (computed, isolated molecules, atoms numbered as in the SMILES, hydrogens last)**

C=C[C@@H]1C[C@@H]1/C=C/CO:

bond,length (Å)
C1=C2,1.332
C2-C3,1.481
C3-C4,1.494
C4-C5,1.512
C5-C6,1.470
C6=C7,1.336
C7-C8,1.493
C8-O9,1.425
C5-C3,1.524

angle,value (degrees)
C1-C2-C3,125.5
C2-C3-C4,122.2
C2-C3-C5,120.8
C4-C3-C5,60.1
C3-C4-C5,60.9
C4-C5-C6,119.2
C4-C5-C3,58.9
C6-C5-C3,120.4
C5-C6-C7,124.4
C6-C7-C8,123.1
C7-C8-O9,112.0

C=C[C@@H]1C[C@H]1/C=C/CO:

bond,length (Å)
C1=C2,1.333
C2-C3,1.481
C3-C4,1.500
C4-C5,1.512
C5-C6,1.480
C6=C7,1.335
C7-C8,1.494
C8-O9,1.424
C5-C3,1.507

angle,value (degrees)
C1-C2-C3,125.5
C2-C3-C4,121.7
C2-C3-C5,119.2
C4-C3-C5,60.4
C3-C4-C5,60.0
C4-C5-C6,119.9
C4-C5-C3,59.6
C6-C5-C3,122.1
C5-C6-C7,126.1
C6-C7-C8,123.2
C7-C8-O9,111.9

C=C[C@@H]1C[C@H]1/C=C\CO:

bond,length (Å)
C1=C2,1.333
C2-C3,1.470
C3-C4,1.502
C4-C5,1.505
C5-C6,1.469
C6=C7,1.338
C7-C8,1.505
C8-O9,1.426
C5-C3,1.523

angle,value (degrees)
C1-C2-C3,124.4
C2-C3-C4,119.8
C2-C3-C5,118.6
C4-C3-C5,59.7
C3-C4-C5,60.8
C4-C5-C6,119.0
C4-C5-C3,59.5
C6-C5-C3,118.0
C5-C6-C7,125.7
C6-C7-C8,124.3
C7-C8-O9,113.5

CC(C)(C)[C@@]12CCS[C@@H]1O[C@@H](CNc1ncns1)CC2:

bond,length (Å)
C1-C2,1.534
C2-C3,1.532
C2-C4,1.535
C2-C5,1.573
C5-C6,1.539
C6-C7,1.524
C7-S8,1.810
S8-C9,1.842
C9-O10,1.407
O10-C11,1.427
C11-C12,1.518
C12-N13,1.453
N13-C14,1.352
C14:N15,1.314
N15:C16,1.364
C16:N17,1.308
N17:S18,1.665
C11-C19,1.512
C19-C20,1.527
C9-C5,1.550
S18:C14,1.734
C20-C5,1.548

angle,value (degrees)
C1-C2-C3,107.7
C1-C2-C4,107.2
C1-C2-C5,110.2
C3-C2-C4,106.9
C3-C2-C5,112.4
C4-C2-C5,112.3
C2-C5-C6,110.4
C2-C5-C9,111.8
C2-C5-C20,112.7
C6-C5-C9,105.0
C6-C5-C20,107.2
C9-C5-C20,109.3
C5-C6-C7,109.3
C6-C7-S8,105.6

CC(C)(C)[C@@]12CCS[C@H]1O[C@@H](CNc1ncns1)CC2:

bond,length (Å)
C1-C2,1.540
C2-C3,1.535
C2-C4,1.535
C2-C5,1.589
C5-C6,1.537
C6-C7,1.552
C7-S8,1.833
S8-C9,1.808
C9-O10,1.400
O10-C11,1.434
C11-C12,1.517
C12-N13,1.450
N13-C14,1.351
C14:N15,1.315
N15:C16,1.364
C16:N17,1.308
N17:S18,1.665
C11-C19,1.526
C19-C20,1.532
C9-C5,1.537
S18:C14,1.734
C20-C5,1.544

angle,value (degrees)
C1-C2-C3,105.1
C1-C2-C4,105.7
C1-C2-C5,113.7
C3-C2-C4,107.8
C3-C2-C5,114.7
C4-C2-C5,109.3
C2-C5-C6,111.8
C2-C5-C9,117.5
C2-C5-C20,113.4
C6-C5-C9,99.5
C6-C5-C20,111.5
C9-C5-C20,102.1
C5-C6-C7,109.6
C6-C7-S8,108.8

CC(C)(C)[C@@]12CCS[C@H]1O[C@H](CNc1ncns1)CC2:

bond,length (Å)
C1-C2,1.539
C2-C3,1.535
C2-C4,1.536
C2-C5,1.588
C5-C6,1.537
C6-C7,1.551
C7-S8,1.833
S8-C9,1.808
C9-O10,1.402
O10-C11,1.439
C11-C12,1.523
C12-N13,1.448
N13-C14,1.352
C14:N15,1.314
N15:C16,1.365
C16:N17,1.308
N17:S18,1.664
C11-C19,1.532
C19-C20,1.533
C9-C5,1.535
S18:C14,1.733
C20-C5,1.543

angle,value (degrees)
C1-C2-C3,105.6
C1-C2-C4,105.0
C1-C2-C5,113.5
C3-C2-C4,108.2
C3-C2-C5,109.1
C4-C2-C5,114.8
C2-C5-C6,112.1
C2-C5-C9,117.4
C2-C5-C20,113.4
C6-C5-C9,99.7
C6-C5-C20,111.4
C9-C5-C20,101.8
C5-C6-C7,109.7
C6-C7-S8,108.7